Computed heats of reaction (isolated molecules, 298.15 K, ±3 kJ/mol)

reaction: type; ΔH (kJ/mol); Gibbs energy of reaction (kJ/mol)
C=Cc1cscc1C=O + bromine, BrBr ⇌ O=Cc1cscc1C(Br)CBr: addition of bromine to the C=C bond; -111.8; -61.7
C=Cc1cscc1C=O + chlorine, ClCl ⇌ C=Cc1c(C=O)csc1Cl + hydrogen chloride, Cl: chlorination of the aromatic ring; -101.6; -99.5
C=Cc1cscc1CN + hydrogen chloride, Cl ⇌ NCc1cscc1CCCl: addition of hydrogen chloride to the C=C bond; -57.7; -12.3
C=Cc1cscc1CN + water, O ⇌ CC(O)c1cscc1CN: addition of water to the C=C bond; -57.2; -5.9
C=Cc1cscc1CO + water, O ⇌ OCCc1cscc1CO: addition of water to the C=C bond; -33.7; 13.7
C=Cc1cscc1CO + chlorine, ClCl ⇌ C=Cc1c(CO)csc1Cl + hydrogen chloride, Cl: chlorination of the aromatic ring; -104.6; -104.2
C=Cc1cscc1Cc1ccccc1 + chlorine, ClCl ⇌ C=Cc1cscc1Cc1ccc(Cl)cc1 + hydrogen chloride, Cl: chlorination of the aromatic ring; -123.1; -120.5
C=Cc1cscc1Cc1ccccc1 + methane, C ⇌ C=Cc1cscc1C + toluene, Cc1ccccc1: exchange of groups with methane; 14.4; 1.7
C=Cc1cscc1F + hydrogen chloride, Cl ⇌ Fc1cscc1CCCl: addition of hydrogen chloride to the C=C bond; -54.4; -10.4
C=Cc1cscc1F + bromine, BrBr ⇌ Fc1cscc1C(Br)CBr: addition of bromine to the C=C bond; -108.0; -60.3
C=Cc1cscc1NC(C)=O + bromine, BrBr ⇌ CC(=O)Nc1cscc1C(Br)CBr: addition of bromine to the C=C bond; -114.6; -65.4
C=Cc1cscc1NC(C)=O + chlorine, ClCl ⇌ C=Cc1c(NC(C)=O)csc1Cl + hydrogen chloride, Cl: chlorination of the aromatic ring; -108.5; -106.4